Bonds broken and formed, computed (isolated molecules, 298.15 K, bond dissociation enthalpies in kJ/mol, machine-learned potential, ±3 kJ/mol)

CN(C)c1oc(N)cc1C(C)(C)C + chloromethane, CCl -> neopentane, CC(C)(C)C + CN(C)c1oc(N)cc1Cl; broken C-C in CN(C)c1oc(N)cc1C(C)(C)C 423, C-Cl in chloromethane, CCl 350; formed C-C in neopentane, CC(C)(C)C 366, C-Cl in CN(C)c1oc(N)cc1Cl 397; ΔH 773 - 763 = 10 kJ/mol